Computed bond lengths and angles (gas phase, atoms numbered as in the SMILES, hydrogens last)

**C#C[C@H](CCC[C@@H]1CCc2oncc21)OC(=O)c1nn[nH]n1**

bond,length (Å)
C1#C2,1.204
C2-C3,1.461
C3-C4,1.536
C4-C5,1.530
C5-C6,1.521
C6-C7,1.531
C7-C8,1.560
C8-C9,1.555
C9-C10,1.487
C10:O11,1.331
O11:N12,1.411
N12:C13,1.316
C13:C14,1.415
C3-O15,1.443
O15-C16,1.342
C16=O17,1.200
C16-C18,1.481
C18:N19,1.351
N19:N20,1.308
N20:N21,1.323
N21:N22,1.313
C14-C7,1.505
N22:C18,1.327
C14:C10,1.349

angle,value (degrees)
C1-C2-C3,177.2
C2-C3-C4,114.0
C2-C3-O15,107.2
C4-C3-O15,109.1
C3-C4-C5,114.9
C4-C5-C6,114.9
C5-C6-C7,113.9
C6-C7-C8,110.6
C6-C7-C14,112.9
C8-C7-C14,100.2
C7-C8-C9,107.6
C8-C9-C10,99.1
C9-C10-O11,132.2
C9-C10-C14,115.2

**NCC=C=CC(N)=O**

bond,length (Å)
N1-C2,1.448
C2-C3,1.515
C3=C4,1.307
C4=C5,1.311
C5-C6,1.492
C6-N7,1.362
C6=O8,1.216

angle,value (degrees)
N1-C2-C3,116.8
C2-C3-C4,123.6
C3-C4-C5,177.2
C4-C5-C6,123.6
C5-C6-N7,116.1
C5-C6-O8,120.9
N7-C6-O8,122.9